Conformers, calculated (isolated molecules, atoms numbered as in the SMILES, hydrogens last, from a machine-learned potential, ±0.4 kJ/mol):

C=C[C@H]1C[C@H](C(=O)O)C(=O)O1

| conformer | shape | ΔE (kJ/mol) |
| --- | --- | --- |
| 1 | C1-C2-C3-C4 -114°; C4-C5-C6-O7 28°; C5-C6-O8-H19 12°; hydrogen bond O8-H···O10 1.84 Å | 0.0 |
| 2 | C1-C2-C3-C4 124°; C4-C5-C6-O7 28°; C5-C6-O8-H19 12°; hydrogen bond O8-H···O10 1.83 Å | 4.4 |
| 3 | C1-C2-C3-C4 15°; C4-C5-C6-O7 30°; C5-C6-O8-H19 11°; hydrogen bond O8-H···O10 1.83 Å | 4.9 |
| 4 | C1-C2-C3-C4 119°; C4-C5-C6-O7 18°; C5-C6-O8-H19 10°; hydrogen bond O8-H···O10 1.99 Å | 5.9 |
| 5 | C1-C2-C3-C4 -116°; C4-C5-C6-O7 17°; C5-C6-O8-H19 10°; hydrogen bond O8-H···O10 2.00 Å | 7.2 |

C=C[C@H]1C[C@@H](C(=O)O)C(=O)O1

| conformer | shape | ΔE (kJ/mol) |
| --- | --- | --- |
| 1 | C1-C2-C3-C4 118°; C4-C5-C6-O7 -29°; C5-C6-O8-H19 -12°; hydrogen bond O8-H···O10 1.83 Å | 0.0 |
| 2 | C1-C2-C3-C4 -116°; C4-C5-C6-O7 -29°; C5-C6-O8-H19 -11°; hydrogen bond O8-H···O10 1.83 Å | 1.8 |
| 3 | C1-C2-C3-C4 15°; C4-C5-C6-O7 -29°; C5-C6-O8-H19 -12°; hydrogen bond O8-H···O10 1.83 Å | 3.4 |
| 4 | C1-C2-C3-C4 -115°; C4-C5-C6-O7 -22°; C5-C6-O8-H19 -9°; hydrogen bond O8-H···O10 1.96 Å | 4.1 |

C=C[C@H]1C[C@H](C(=O)O)OC1=O

| conformer | shape | ΔE (kJ/mol) |
| --- | --- | --- |
| 1 | C1-C2-C3-C4 119°; C4-C5-C6-O7 -85°; C5-C6-O8-H19 -176° | 0.0 |
| 2 | C1-C2-C3-C4 17°; C4-C5-C6-O7 90°; C5-C6-O8-H19 178° | 0.1 |
| 3 | C1-C2-C3-C4 17°; C4-C5-C6-O7 -23°; C5-C6-O8-H19 176° | 2.5 |
| 4 | C1-C2-C3-C4 4°; C4-C5-C6-O7 65°; C5-C6-O8-H19 -2° | 3.6 |
| 5 | C1-C2-C3-C4 -116°; C4-C5-C6-O7 -86°; C5-C6-O8-H19 -176° | 3.7 |